Computed effects of one substituent (isolated molecules, 298.15 K, ±0.02 eV)

**Addition of water to the C≡N bond with O**

substituent	molecule	product	reaction enthalpy (eV)
methylsulfonyl	CS(=O)(=O)CC(C#N)C1CCC1	CS(=O)(=O)CC(C(N)=O)C1CCC1	-0.876
trifluoromethyl	N#CC(CC(F)(F)F)C1CCC1	NC(=O)C(CC(F)(F)F)C1CCC1	-0.845
4-pyridyl	N#CC(Cc1ccncc1)C1CCC1	NC(=O)C(Cc1ccncc1)C1CCC1	-0.796
phenyl	N#CC(Cc1ccccc1)C1CCC1	NC(=O)C(Cc1ccccc1)C1CCC1	-0.727
ethyl	CCCC(C#N)C1CCC1	CCCC(C(N)=O)C1CCC1	-0.722
H	CC(C#N)C1CCC1	CC(C(N)=O)C1CCC1	-0.712

**Bond dissociation enthalpy**

substituent	molecule	product	bond dissociation enthalpy (eV)
vinyl	C=CCC(O)CN(C)C	[CH2]C=C + CN(C)C[CH]O	3.077
phenyl	CN(C)CC(O)Cc1ccccc1	CN(C)C[CH]O + [CH2]c1ccccc1	3.204
dimethylamino	CN(C)CC(O)CN(C)C	[CH2]N(C)C + CN(C)C[CH]O	3.314
amino	CN(C)CC(O)CN	CN(C)C[CH]O + [CH2]N	3.436
cyano	CN(C)CC(O)CC#N	CN(C)C[CH]O + [CH2]C#N	3.450
mercapto	CN(C)CC(O)CS	CN(C)C[CH]O + [CH2]S	3.471
acetamido	CC(=O)NCC(O)CN(C)C	[CH2]NC(C)=O + CN(C)C[CH]O	3.530
methoxy	COCC(O)CN(C)C	[CH2]OC + CN(C)C[CH]O	3.555
acetoxy	CC(=O)OCC(O)CN(C)C	[CH2]OC(C)=O + CN(C)C[CH]O	3.660
hydroxy	CN(C)CC(O)CO	CN(C)C[CH]O + [CH2]O	3.663
tert-butyl	CN(C)CC(O)CC(C)(C)C	CN(C)C[CH]O + [CH2]C(C)(C)C	3.664
methyl	CCC(O)CN(C)C	[CH2]C + CN(C)C[CH]O	3.687
ethyl	CCCC(O)CN(C)C	[CH2]CC + CN(C)C[CH]O	3.702
nitro	CN(C)CC(O)C[N+](=O)[O-]	CN(C)C[CH]O + [CH2][N+](=O)[O-]	3.711
aminomethyl	CN(C)CC(O)CCN	CN(C)C[CH]O + [CH2]CN	3.727
H	CC(O)CN(C)C	[CH3] + CN(C)C[CH]O	3.728
fluoro	CN(C)CC(O)CF	CN(C)C[CH]O + [CH2]F	3.764
hydroxymethyl	CN(C)CC(O)CCO	CN(C)C[CH]O + [CH2]CO	3.769
trifluoromethyl	CN(C)CC(O)CC(F)(F)F	CN(C)C[CH]O + [CH2]C(F)(F)F	3.801
methylsulfonyl	CN(C)CC(O)CS(C)(=O)=O	CN(C)C[CH]O + [CH2]S(C)(=O)=O	3.902

substituent	molecule	product	bond dissociation enthalpy (eV)
vinyl	C=CCC(C)N=[N+]=[N-]	[CH2]C=C + C[CH]N=[N+]=[N-]	2.875
cyano	CC(CC#N)N=[N+]=[N-]	C[CH]N=[N+]=[N-] + [CH2]C#N	3.199
mercapto	CC(CS)N=[N+]=[N-]	C[CH]N=[N+]=[N-] + [CH2]S	3.264
methoxycarbonyl	COC(=O)CC(C)N=[N+]=[N-]	[CH2]C(=O)OC + C[CH]N=[N+]=[N-]	3.357
chloro	CC(CCl)N=[N+]=[N-]	C[CH]N=[N+]=[N-] + [CH2]Cl	3.431
hydroxy	CC(CO)N=[N+]=[N-]	C[CH]N=[N+]=[N-] + [CH2]O	3.441
H	CC(C)N=[N+]=[N-]	[CH3] + C[CH]N=[N+]=[N-]	3.536
fluoro	CC(CF)N=[N+]=[N-]	C[CH]N=[N+]=[N-] + [CH2]F	3.580